Calculated bond dissociation enthalpy by substituent (gas phase, 298.15 K, from a machine-learned potential, ±0.02 eV):

substituent    molecule               product                        bond dissociation enthalpy (eV)
vinyl          C=CC1CCN(CC)CC1        C=C[C]1CCN(CC)CC1 + [H]        3.642
ethynyl        C#CC1CCN(CC)CC1        C#C[C]1CCN(CC)CC1 + [H]        3.795
acetyl         CCN1CCC(C(C)=O)CC1     CCN1CC[C](C(C)=O)CC1 + [H]     3.851
carboxy        CCN1CCC(C(=O)O)CC1     CCN1CC[C](C(=O)O)CC1 + [H]     3.939
methylthio     CCN1CCC(SC)CC1         CCN1CC[C](SC)CC1 + [H]         4.021
hydroxy        CCN1CCC(O)CC1          CCN1CC[C](O)CC1 + [H]          4.091
isopropyl      CCN1CCC(C(C)C)CC1      CCN1CC[C](C(C)C)CC1 + [H]      4.224
ethyl          CCC1CCN(CC)CC1         CC[C]1CCN(CC)CC1 + [H]         4.235
hydroxymethyl  CCN1CCC(CO)CC1         CCN1CC[C](CO)CC1 + [H]         4.240
benzyl         CCN1CCC(Cc2ccccc2)CC1  CCN1CC[C](Cc2ccccc2)CC1 + [H]  4.245
aminomethyl    CCN1CCC(CN)CC1         CCN1CC[C](CN)CC1 + [H]         4.251
acetoxy        CCN1CCC(OC(C)=O)CC1    CCN1CC[C](OC(C)=O)CC1 + [H]    4.323